Calculated geometry (isolated molecules, Å, at the energy minimum)

CC(=O)/C=C/C=C/[Si](C)(C)C, C9H16OSi

27
C9H16OSi
C -2.568 -3.837 -1.417
C -1.688 -4.027 -0.206
O -1.624 -5.103 0.362
C -0.894 -2.889 0.294
C -0.872 -1.668 -0.267
C -0.065 -0.572 0.237
C -0.022 0.650 -0.327
Si 1.022 2.066 0.294
C -0.095 3.508 0.698
C 2.219 2.567 -1.050
C 1.950 1.522 1.818
H -3.315 -3.067 -1.230
H -1.975 -3.522 -2.276
H -3.061 -4.777 -1.639
H -0.297 -3.104 1.172
H -1.473 -1.463 -1.147
H 0.531 -0.788 1.118
H -0.645 0.799 -1.209
H -0.796 3.252 1.493
H -0.675 3.815 -0.173
H 0.489 4.368 1.029
H 2.895 1.750 -1.301
H 2.822 3.420 -0.733
H 1.690 2.854 -1.959
H 2.570 2.338 2.193
H 1.269 1.229 2.618
H 2.608 0.678 1.607

Rotational constants (GHz): 2.312, 0.286, 0.277

CC(=O)/C=C\C=C/[Si](C)(C)C, C9H16OSi

27
C9H16OSi
C 2.457 3.955 1.770
C 2.221 2.736 0.912
O 3.015 2.407 0.051
C 0.968 1.998 1.202
C 0.512 0.898 0.566
C 1.141 0.186 -0.530
C 0.572 -0.883 -1.129
Si -1.080 -1.699 -0.778
C -1.127 -2.404 0.954
C -1.257 -3.088 -2.012
C -2.483 -0.484 -1.014
H 2.504 3.667 2.820
H 1.624 4.651 1.663
H 3.384 4.436 1.477
H 0.365 2.404 2.005
H -0.435 0.499 0.914
H 2.103 0.556 -0.854
H 1.154 -1.322 -1.938
H -0.323 -3.127 1.097
H -1.017 -1.633 1.717
H -2.075 -2.915 1.130
H -1.221 -2.710 -3.035
H -2.206 -3.610 -1.883
H -0.456 -3.819 -1.898
H -2.467 -0.070 -2.023
H -3.444 -0.981 -0.869
H -2.429 0.350 -0.315

Rotational constants (GHz): 2.241, 0.360, 0.345

CC(=O)/C=C\C=C\[Si](C)(C)C, C9H16OSi

27
C9H16OSi
C -0.458 -3.471 -3.606
C -0.317 -2.459 -2.496
O -0.055 -2.803 -1.359
C -0.520 -1.048 -2.902
C -0.447 0.036 -2.102
C -0.155 0.071 -0.680
C -0.109 1.230 0.008
Si 0.268 1.346 1.831
C 1.814 2.370 2.063
C 0.519 -0.370 2.515
C -1.160 2.188 2.693
H -0.314 -4.471 -3.212
H 0.277 -3.270 -4.386
H -1.444 -3.388 -4.064
H -0.750 -0.892 -3.949
H -0.625 1.004 -2.561
H 0.026 -0.877 -0.194
H -0.303 2.142 -0.557
H 2.668 1.911 1.564
H 1.688 3.374 1.655
H 2.057 2.470 3.122
H -0.373 -0.985 2.385
H 0.741 -0.326 3.583
H 1.348 -0.879 2.023
H -2.077 1.604 2.601
H -1.349 3.176 2.270
H -0.949 2.317 3.756

Rotational constants (GHz): 2.073, 0.353, 0.333

OC/N=C/CCl, C3H6ClNO

12
C3H6ClNO
O -0.632 -2.123 0.341
C 0.099 -1.598 -0.743
N 0.327 -0.169 -0.750
C -0.177 0.534 0.174
C 0.031 2.012 0.174
Cl 0.769 2.510 1.725
H -0.042 -2.221 1.090
H 1.078 -2.072 -0.823
H -0.468 -1.834 -1.641
H -0.772 0.114 0.985
H -0.912 2.546 0.097
H 0.700 2.302 -0.628

Rotational constants (GHz): 8.209, 1.125, 1.045

OC/N=C\CCl, C3H6ClNO

12
C3H6ClNO
O -1.204 1.475 1.854
C -0.306 0.805 1.013
N -0.971 0.430 -0.217
C -0.397 -0.383 -1.002
C 0.941 -1.025 -0.746
Cl 1.481 -1.971 -2.147
H -1.842 1.905 1.279
H 0.548 1.446 0.764
H 0.058 -0.063 1.568
H -0.897 -0.646 -1.929
H 0.887 -1.700 0.106
H 1.702 -0.273 -0.543

Rotational constants (GHz): 14.814, 0.987, 0.938

CN(C)[C@]1(/C=N/C2CCCC2)CCC[C@]2(S(N)(=O)=O)CCS[C@H]21, C16H29N3O2S2

52
C16H29N3O2S2
C 3.107 -1.093 -0.818
N 2.595 0.271 -0.760
C 3.328 1.093 -1.711
C 1.114 0.325 -0.841
C 0.675 -0.311 0.458
N -0.112 -1.304 0.541
C -0.306 -1.850 1.876
C 0.266 -3.263 1.983
C -0.398 -3.846 3.239
C -1.704 -3.034 3.434
C -1.771 -2.068 2.245
C 0.572 -0.345 -2.118
C -0.880 -0.033 -2.489
C -1.275 1.445 -2.384
C -0.812 2.103 -1.082
S -1.955 1.707 0.308
N -2.649 0.278 -0.084
O -3.032 2.649 0.233
O -1.199 1.598 1.518
C -0.790 3.642 -1.118
C 0.004 4.117 0.100
S 1.371 2.925 0.340
C 0.686 1.793 -0.910
H 4.150 -1.086 -0.508
H 3.056 -1.528 -1.826
H 2.553 -1.741 -0.142
H 3.144 0.823 -2.761
H 3.114 2.149 -1.565
H 4.389 0.949 -1.519
H 1.148 0.131 1.338
H 0.161 -1.204 2.632
H 1.354 -3.270 2.025
H -0.038 -3.813 1.089
H -0.590 -4.911 3.130
H 0.253 -3.727 4.104
H -2.584 -3.672 3.486
H -1.662 -2.472 4.366
H -2.270 -2.541 1.395
H -2.288 -1.139 2.482
H 0.682 -1.425 -2.026
H 1.223 -0.020 -2.934
H -1.542 -0.629 -1.871
H -1.046 -0.357 -3.518
H -0.799 2.008 -3.192
H -2.353 1.555 -2.508
H -2.107 -0.521 0.227
H -3.608 0.280 0.235
H -0.268 3.925 -2.033
H -1.789 4.069 -1.137
H -0.614 4.122 0.996
H 0.417 5.111 -0.054
H 1.082 2.136 -1.872

Rotational constants (GHz): 0.313, 0.204, 0.158